Calculated positions (pm), relaxed molecules. Atoms in no particular order

atom x y z
H1 334.2 -140.7 -402.4
C2 227.9 42.8 -57.5
C3 -64.9 97.1 183.0
H4 -376.4 -39.3 172.9
H5 132.4 -204.1 -555.0
H6 299.6 104.2 -4.3
C7 -435.7 107.6 387.4
C8 64.6 98.4 115.5
C9 150.6 -246.0 -456.0
C10 -293.9 21.6 206.6
H11 -0.3 239.3 330.1
C12 268.3 -17.2 -171.6
C13 232.8 -158.0 -368.4
F14 214.2 -365.2 -474.0
H15 370.2 -0.9 -204.4
C16 186.9 -102.6 -255.5
F17 30.0 -272.9 -400.0
C18 96.4 33.6 1.7
H19 -216.4 245.7 449.6
C20 -203.7 182.4 363.1
H21 21.9 -26.8 -48.4
C22 -82.7 178.2 295.6
H23 -162.0 -46.2 54.1
N24 -537.1 111.0 443.1
H25 84.8 -123.1 -226.3
C26 -172.7 18.5 140.1
C27 -310.0 103.9 318.5
H28 141.3 159.0 162.7

Bonds of each atom but hydrogen, with their lengths:
C2: H6 108.4, C12 135.1, C18 144.5
C3: C8 146.0, C22 139.9, C26 140.1
C7: N24 115.7, C27 143.4
C8: C3 146.0, C18 134.8, H28 108.5
C9: H5 109.0, C13 148.9, F14 136.3, F17 135.7
C10: H4 107.9, C26 138.3, C27 139.8
C12: C2 135.1, H15 108.3, C16 144.8
C13: H1 108.3, C9 148.9, C16 133.9
F14: C9 136.3
C16: C12 144.8, C13 133.9, H25 108.2
F17: C9 135.7
C18: C2 144.5, C8 134.8, H21 108.2
C20: H19 107.9, C22 138.6, C27 139.5
C22: C3 139.9, H11 108.2, C20 138.6
N24: C7 115.7
C26: C3 140.1, C10 138.3, H23 108.2
C27: C7 143.4, C10 139.8, C20 139.5

Double bonds: C2=C12, C8=C18, C13=C16
Triple bond: C7#N24
Aromatic bonds: C3:C22, C3:C26, C10:C26, C10:C27, C20:C22, C20:C27

SMILES: N#Cc1ccc(/C=C/C=C\C=C\C(F)F)cc1

Atoms in the order of the SMILES: N24, C7, C27, C20, C22, C3, C8, C18, C2, C12, C16, C13, C9, F14, F17, C26, C10

atom x y z
H1 -166.1 -45.1 -14.5
H2 116.2 47.2 78.2
H3 -176.4 375.9 -107.0
H4 -73.0 256.4 -307.3
H5 112.1 -424.4 168.8
H6 -233.9 205.9 -361.5
H7 280.9 -406.5 215.9
H8 -284.4 287.7 1.3
C9 198.2 -357.7 164.6
H10 225.2 -340.6 60.5
H11 290.3 2.9 238.0
H12 -269.3 87.6 -145.4
C13 -149.2 179.0 -298.4
H14 391.0 -140.7 250.8
P15 157.8 -200.6 251.6
H16 -107.2 85.2 -334.4
C17 32.2 -21.0 73.3
C18 -251.8 297.3 -102.2
C19 31.5 -138.2 138.6
C20 -193.3 166.6 -153.2
H21 -337.2 327.1 -163.0
C22 302.5 -99.4 202.7
N23 -77.0 132.9 -72.5
H24 317.4 -98.7 94.6
C25 -79.8 22.4 -9.2
H26 -56.9 -201.0 129.8

Bonds of each atom but hydrogen, with their lengths:
C9: H5 109.0, H7 108.9, H10 108.9, P15 184.1
C13: H4 109.0, H6 109.0, H16 108.9, C20 152.3
P15: C9 184.1, C19 180.6, C22 183.2
C17: H2 108.3, C19 134.2, C25 145.7
C18: H3 109.0, H8 108.9, C20 152.0, H21 109.0
C19: P15 180.6, C17 134.2, H26 108.8
C20: H12 109.9, C13 152.3, C18 152.0, N23 145.5
C22: H11 108.9, H14 108.9, P15 183.2, H24 109.1
N23: C20 145.5, C25 127.4
C25: H1 109.7, C17 145.7, N23 127.4

Double bonds: C17=C19, N23=C25

SMILES: CC(C)/N=C/C=C/P(C)C

Atoms in the order of the SMILES: C13, C20, C18, N23, C25, C17, C19, P15, C9, C22

atom x y z
H1 -379.2 -37.3 484.0
H2 357.8 173.7 -462.4
C3 -202.3 47.1 150.8
C4 110.6 -115.4 -234.8
H5 290.9 46.3 -546.7
C6 206.4 66.9 -112.2
H7 -155.5 68.5 55.9
N8 -20.0 -198.3 -0.2
H9 50.9 91.3 117.4
H10 -501.6 86.5 307.1
H11 -143.5 -105.1 447.3
H12 -387.1 138.6 94.0
O13 -4.6 -63.6 241.6
C14 259.2 39.2 -346.3
H15 220.0 123.8 -21.3
C16 -399.0 56.3 291.6
H17 47.2 -202.8 -236.7
C18 -330.3 -13.2 390.7
C19 124.1 -45.8 -114.1
C20 -198.6 -51.8 371.2
H21 -60.7 -217.4 91.3
N22 330.5 76.9 -459.5
C23 176.7 -73.9 -348.8
H24 165.5 -129.5 -441.1
C25 72.3 -14.5 134.2
C26 -134.5 -21.0 251.3
H27 176.3 -23.0 165.8
C28 52.7 -93.8 6.1
C29 273.1 109.2 -226.5
C30 -334.6 85.7 172.3
H31 337.0 196.4 -222.5

Bonds of each atom but hydrogen, with their lengths:
C3: H7 108.0, C26 139.0, C30 139.5
C4: H17 108.0, C19 140.0, C23 138.2
C6: H15 108.1, C19 139.6, C29 138.9
N8: H21 101.9, C28 127.5
O13: C25 140.9, C26 137.1
C14: N22 139.0, C23 140.0, C29 139.4
C16: H10 108.1, C18 139.2, C30 138.7
C18: H1 108.1, C16 139.2, C20 138.6
C19: C4 140.0, C6 139.6, C28 147.8
C20: H11 108.0, C18 138.6, C26 139.4
N22: H2 100.6, H5 100.5, C14 139.0
C23: C4 138.2, C14 140.0, H24 108.3
C25: H9 109.2, O13 140.9, H27 109.0, C28 151.9
C26: C3 139.0, O13 137.1, C20 139.4
C28: N8 127.5, C19 147.8, C25 151.9
C29: C6 138.9, C14 139.4, H31 108.2
C30: C3 139.5, H12 108.1, C16 138.7

Double bond: N8=C28
Aromatic bonds: C3:C26, C3:C30, C4:C19, C4:C23, C6:C19, C6:C29, C14:C23, C14:C29, C16:C18, C16:C30, C18:C20, C20:C26

SMILES: N=C(COc1ccccc1)c1ccc(N)cc1

Atoms in the order of the SMILES: N8, C28, C25, O13, C26, C20, C18, C16, C30, C3, C19, C4, C23, C14, N22, C29, C6

atom x y z
C1 165.8 -21.4 -131.3
O2 -72.2 27.9 282.5
C3 -254.6 -76.2 127.3
H4 85.7 29.3 -322.9
C5 -40.7 5.7 168.2
C6 94.0 33.9 114.1
H7 -248.7 -148.3 208.4
H8 107.2 167.4 -214.7
C9 150.4 73.1 -247.0
H10 -302.3 14.3 163.8
O11 -123.8 -47.0 77.1
C12 130.0 6.0 -9.0
H13 247.1 92.8 -293.2
H14 208.5 -119.2 -150.7
H15 162.6 79.1 184.3
H16 -309.2 -117.3 43.3

Bonds of each atom but hydrogen, with their lengths:
C1: C9 150.2, C12 130.3, H14 108.5
O2: C5 120.6
C3: H7 108.7, H10 108.6, O11 143.1, H16 108.3
C5: O2 120.6, C6 147.9, O11 134.1
C6: C5 147.9, C12 131.3, H15 108.1
C9: C1 150.2, H4 108.9, H8 108.6, H13 109.0
O11: C3 143.1, C5 134.1
C12: C1 130.3, C6 131.3

Double bonds: C1=C12, O2=C5, C6=C12

SMILES: CC=C=CC(=O)OC

Atoms in the order of the SMILES: C9, C1, C12, C6, C5, O2, O11, C3

atom x y z
C1 -267.4 -25.3 -103.3
H2 -33.9 -155.3 19.5
H3 -30.5 167.0 -239.3
C4 202.7 -30.2 -100.9
H5 230.0 109.3 147.3
C6 -33.4 41.5 104.8
H7 -14.0 96.9 195.6
H8 -201.4 210.2 -217.6
H9 -268.4 -94.6 -19.5
C10 269.5 10.0 168.7
C11 -4.1 -174.1 228.6
N12 -135.3 35.6 -115.2
C13 14.4 -99.1 99.9
H14 -128.3 206.4 15.0
H15 -289.8 -80.2 -194.7
C16 -98.3 102.0 5.1
H17 -156.1 72.0 -319.4
H18 -346.4 49.4 -87.3
H19 4.1 -283.8 219.8
H20 156.9 68.5 -93.7
H21 377.4 11.0 154.1
O22 -21.4 -122.1 336.2
H23 249.6 -14.8 272.9
P24 197.9 -118.7 59.3
H25 150.5 -88.4 -176.6
H26 307.0 -19.7 -130.8
C27 -130.9 126.4 -228.6

Bonds of each atom but hydrogen, with their lengths:
C1: H9 108.7, N12 145.9, H15 108.9, H18 109.9
C4: H20 109.0, P24 183.1, H25 108.8, H26 109.0
C6: H7 108.1, C13 148.6, C16 133.5
C10: H5 109.0, H21 108.9, H23 108.9, P24 183.5
C11: C13 150.1, H19 110.4, O22 120.8
N12: C1 145.9, C16 142.3, C27 145.3
C13: H2 109.3, C6 148.6, C11 150.1, P24 189.0
C16: C6 133.5, N12 142.3, H14 109.1
O22: C11 120.8
P24: C4 183.1, C10 183.5, C13 189.0
C27: H3 108.8, H8 110.1, N12 145.3, H17 108.8

Double bonds: C6=C16, C11=O22

SMILES: CN(C)/C=C\[C@H](C=O)P(C)C

Atoms in the order of the SMILES: C27, N12, C1, C16, C6, C13, C11, O22, P24, C10, C4

atom x y z
C1 -16.5 -30.2 125.8
H2 -47.0 111.3 -139.5
F3 -30.0 -88.0 -129.7
H4 -12.4 -10.4 232.1
H5 119.0 45.9 -133.5
C6 18.0 37.1 -93.7
N7 22.3 60.9 46.6
H8 -53.4 -126.7 92.0

Bonds of each atom but hydrogen, with their lengths:
C1: H4 108.2, N7 126.8, H8 108.7
F3: C6 138.7
C6: H2 108.8, F3 138.7, H5 108.9, N7 142.4
N7: C1 126.8, C6 142.4

Double bond: C1=N7

SMILES: C=NCF

Atoms in the order of the SMILES: C1, N7, C6, F3